Calculated isomers (gas phase, 298.15 K)

C5H7ClO (±0.7 kJ/mol)

| isomer | relative enthalpy (kJ/mol) |
| --- | --- |
| C=C(Cl)/C=C/OC | 0.0 |
| C=C(Cl)/C=C\OC | 13.4 |

C4H6F2O2 (±1.5 kJ/mol)

| isomer | relative enthalpy (kJ/mol) |
| --- | --- |
| O=C(O)CCC(F)F | 0.0 |
| C[C@H](C(=O)O)C(F)F | 5.7 |
| O=C(O)C[C@H](F)CF | 36.3 |
| O=C(O)[C@H](F)CCF | 51.9 |
| CC(=O)O[C@H](F)CF | 58.1 |
| O=COCCC(F)F | 63.3 |
| O=C[C@H](CO)C(F)F | 116.2 |
| O/C=C\[C@H](O)C(F)F | 132.3 |
| O=CCOCC(F)F | 168.1 |
| OOC/C=C/C(F)F | 403.6 |